Electron affinities of radicals (computed, gas phase, 298.15 K, machine-learned potential, ±0.6 kcal/mol)

radical,anion,electron affinity (kcal/mol)
[CH2]C(=O)C1CCC(=O)C(Br)C1,[CH2-]C(=O)C1CCC(=O)C(Br)C1,53.9
CC(=O)[C]1CCC(=O)C(Br)C1,CC(=O)[C-]1CCC(=O)C(Br)C1,48.2
CC(=O)C1C[CH]C(=O)C(Br)C1,CC(=O)C1C[CH-]C(=O)C(Br)C1,50.3
CC(=O)C1CCC(=O)[C](Br)C1,CC(=O)C1CCC(=O)[C-](Br)C1,51.3
[CH2]C(=O)C1CCC(=O)C(C(N)=O)C1,[CH2-]C(=O)C1CCC(=O)C(C(N)=O)C1,55.5
CC(=O)[C]1CCC(=O)C(C(N)=O)C1,CC(=O)[C-]1CCC(=O)C(C(N)=O)C1,48.8
CC(=O)C1C[CH]C(=O)C(C(N)=O)C1,CC(=O)C1C[CH-]C(=O)C(C(N)=O)C1,54.7
CC(=O)C1CCC(=O)[C](C(N)=O)C1,CC(=O)C1CCC(=O)[C-](C(N)=O)C1,65.1
CC(=O)C1CCC(=O)C(C([NH])=O)C1,CC(=O)C1CCC(=O)C(C([NH-])=O)C1,76.6
[CH2]C(=O)C1CCC(=O)C(C2CC2)C1,[CH2-]C(=O)C1CCC(=O)C(C2CC2)C1,52.7
CC(=O)[C]1CCC(=O)C(C2CC2)C1,CC(=O)[C-]1CCC(=O)C(C2CC2)C1,44.1
CC(=O)C1C[CH]C(=O)C(C2CC2)C1,CC(=O)C1C[CH-]C(=O)C(C2CC2)C1,41.1
CC(=O)C1CCC(=O)[C](C2CC2)C1,CC(=O)C1CCC(=O)[C-](C2CC2)C1,39.4
[CH2]C(=O)C1CCC(=O)C(C=O)C1,[CH2-]C(=O)C1CCC(=O)C(C=O)C1,57.1
CC(=O)[C]1CCC(=O)C(C=O)C1,CC(=O)[C-]1CCC(=O)C(C=O)C1,48.0
CC(=O)C1C[CH]C(=O)C(C=O)C1,CC(=O)C1C[CH-]C(=O)C(C=O)C1,51.1
CC(=O)C1CCC(=O)[C](C=O)C1,CC(=O)C1CCC(=O)[C-](C=O)C1,66.7
[CH2]C(=O)C1CCC(=O)C(Cc2ccccc2)C1,[CH2-]C(=O)C1CCC(=O)C(Cc2ccccc2)C1,52.6
CC(=O)[C]1CCC(=O)C(Cc2ccccc2)C1,CC(=O)[C-]1CCC(=O)C(Cc2ccccc2)C1,46.3
CC(=O)C1C[CH]C(=O)C(Cc2ccccc2)C1,CC(=O)C1C[CH-]C(=O)C(Cc2ccccc2)C1,45.2
CC(=O)C1CCC(=O)[C](Cc2ccccc2)C1,CC(=O)C1CCC(=O)[C-](Cc2ccccc2)C1,45.9
[CH2]C(=O)C1CCC(=O)C(Cl)C1,[CH2-]C(=O)C1CCC(=O)C(Cl)C1,58.2
CC(=O)[C]1CCC(=O)C(Cl)C1,CC(=O)[C-]1CCC(=O)C(Cl)C1,47.7
CC(=O)C1C[CH]C(=O)C(Cl)C1,CC(=O)C1C[CH-]C(=O)C(Cl)C1,50.7
CC(=O)C1CCC(=O)[C](Cl)C1,CC(=O)C1CCC(=O)[C-](Cl)C1,48.4
[CH2]C(=O)C1CCC(=O)C(N(C)C)C1,[CH2-]C(=O)C1CCC(=O)C(N(C)C)C1,49.6
CC(=O)[C]1CCC(=O)C(N(C)C)C1,CC(=O)[C-]1CCC(=O)C(N(C)C)C1,41.9
CC(=O)C1C[CH]C(=O)C(N(C)C)C1,CC(=O)C1C[CH-]C(=O)C(N(C)C)C1,45.3
CC(=O)C1CCC(=O)[C](N(C)C)C1,CC(=O)C1CCC(=O)[C-](N(C)C)C1,34.1
[CH2]C(=O)C1CCC(=O)C(N)C1,[CH2-]C(=O)C1CCC(=O)C(N)C1,52.8
CC(=O)[C]1CCC(=O)C(N)C1,CC(=O)[C-]1CCC(=O)C(N)C1,45.5
CC(=O)C1C[CH]C(=O)C(N)C1,CC(=O)C1C[CH-]C(=O)C(N)C1,46.2
CC(=O)C1CCC(=O)[C](N)C1,CC(=O)C1CCC(=O)[C-](N)C1,28.6
CC(=O)C1CCC(=O)C([NH])C1,CC(=O)C1CCC(=O)C([NH-])C1,39.6